## Heart of single atoms of S, S20, calculated

Start (Å):
S 0.07 2.04 -0.06
S 0.89 3.85 0.02
S 2.56 4.87 -0.06
S 4.50 4.68 -0.09
S 6.11 3.36 0.08
S 6.59 1.46 0.06
S 5.79 -0.35 -0.01
S 4.78 -1.88 -0.01
S 3.19 -3.27 -0.08
S 1.79 -4.64 -0.08
S 0.48 -6.07 0.03
S -1.73 -4.50 0.07
S -3.14 -3.24 -0.05
S -4.66 -1.89 0.10
S -5.99 -0.34 0.09
S -6.61 1.49 0.02
S -6.09 3.31 0.08
S -4.34 4.53 0.13
S -2.56 4.76 0.01
S -0.74 3.80 -0.02

Relaxed: S5, 2 S4, S3 and 2 S2
Energy released: 472 kcal/mol, ±2%

Heated to 2200 K, 1.5 ps at each temperature: S5, S3 and 6 S2

* * *

## House of single atoms of Br and K, K8Br8

Start (Å):
Br -6.86 -0.07 0.05
K -3.58 0.09 0.02
Br -0.37 -0.02 -0.17
K 2.67 -0.06 0.05
Br 5.90 0.02 0.07
K 6.87 2.33 -0.08
Br 6.82 5.46 -0.05
K 6.82 8.79 0.03
Br 4.84 11.02 -0.06
K 2.60 13.39 -0.01
Br 0.19 15.60 0.01
K -1.95 13.94 0.17
Br -4.23 11.69 -0.08
K -6.36 9.58 0.04
Br -6.89 6.48 0.12
K -6.86 3.08 0.00

Relaxed: K8Br8
Energy released: 41 kcal/mol, ±2%

Relaxed positions (Å):
Br (-5.66, 0.82, 0.11); K (-3.01, -0.60, 0.07); Br (-0.12, -1.43, 0.09); K (2.83, -0.83, 0.09); Br (5.42, 0.69, 0.06); K (6.93, 3.29, -0.03); Br (7.44, 6.25, -0.16); K (6.78, 9.18, -0.20); Br (5.48, 11.89, -0.22); K (3.02, 13.62, -0.12); Br (0.13, 14.43, -0.07); K (-2.73, 13.48, -0.01); Br (-5.15, 11.71, 0.09); K (-6.75, 9.16, 0.12); Br (-7.76, 6.33, 0.13); K (-7.26, 3.36, 0.16)

Heated to 2200 K, 1.5 ps at each temperature: K7Br7 and KBr

* * *

## Snake of single atoms of C, H, N and O, C3H3N3O3

Start (Å):
C (0.05, 0.02, 0.00); N (0.65, 0.99, -0.12); O (1.56, 1.43, -0.04); H (2.37, 0.81, 0.03); C (3.00, -0.24, -0.03); N (3.77, -1.00, 0.01); O (4.53, -1.51, -0.01); H (5.46, -0.65, 0.01); C (6.04, 0.32, -0.02); N (6.64, 1.13, -0.00); O (7.67, 1.39, 0.02); H (8.44, 0.47, -0.04)

Relaxed: 3 CHNO
Energy released: 22.0 eV, ±2%

* * *

## Spring of single atoms of H, Na and O, Na8H8O9

Start (Å):
O 2.64 -0.05 0.11
H 2.06 1.55 0.33
Na 0.79 2.51 0.81
O -0.91 2.41 1.14
H -2.07 1.39 1.36
Na -2.58 -0.20 1.69
O -2.01 -1.78 2.11
H -0.46 -2.59 2.34
Na 1.12 -2.37 2.72
O 2.25 -1.15 3.06
H 2.49 0.38 3.54
Na 1.77 1.86 3.88
O 0.20 2.59 4.21
H -1.42 2.25 4.51
Na -2.40 0.89 4.87
O -2.41 -0.70 5.06
H -1.56 -1.91 5.41
Na -0.18 -2.66 5.99
O 1.50 -2.08 6.26
H 2.52 -0.70 6.60
Na 2.49 0.97 6.95
O 1.49 2.18 7.24
H -0.17 2.54 7.59
Na -1.66 1.91 7.99
O -2.61 0.57 8.28

Relaxed: Na8H8O9
Energy released: 1224 kcal/mol, ±2%

* * *

## Star of single atoms of C, C21

Start (Å):
C (0.01, 5.33, -0.07); C (-0.42, 3.84, -0.00); C (-1.01, 2.43, -0.06); C (-1.38, 0.98, 0.03); C (-2.04, -0.48, -0.01); C (-2.44, -2.03, -0.00); C (-2.78, -3.47, 0.13); C (-1.37, -3.05, -0.00); C (-0.15, -2.20, -0.02); C (1.14, -1.16, -0.09); C (2.37, -0.30, -0.15); C (3.47, 0.57, -0.07); C (4.84, 1.48, 0.04); C (2.41, 1.61, -0.03); C (0.89, 1.65, 0.08); C (-2.35, 1.59, -0.05); C (-3.96, 1.70, 0.05); C (-3.60, 0.60, 0.12); C (1.42, -3.09, 0.01); C (2.58, -4.01, 0.06); C (2.42, -1.95, 0.02)

Relaxed: C21
Energy released: 701 kcal/mol, ±2%

Relaxed positions (Å):
C -0.16 4.32 -0.06
C -0.17 2.99 -0.05
C -1.34 2.10 -0.03
C -1.25 0.72 -0.01
C -2.32 -0.17 0.00
C -2.12 -1.59 0.03
C -2.40 -2.99 0.06
C -1.09 -2.42 0.04
C 0.34 -2.30 0.03
C 0.97 -1.06 0.01
C 2.34 -0.85 0.01
C 2.96 0.49 -0.01
C 4.25 0.78 -0.02
C 2.05 1.59 -0.03
C 1.10 2.34 -0.04
C -2.69 2.29 -0.04
C -3.98 1.89 -0.03
C -3.40 0.68 -0.01
C 1.41 -3.17 0.05
C 2.71 -3.47 0.06
C 2.83 -2.12 0.04

* * *

## Wheel of single atoms of Si, Si27

Start (Å):
Si (6.57, -0.03, -0.07); Si (5.88, 2.28, 0.02); Si (4.90, 4.14, 0.11); Si (3.35, 5.71, 0.05); Si (1.09, 6.31, -0.05); Si (-1.04, 6.30, 0.08); Si (-3.36, 5.63, 0.02); Si (-4.88, 4.06, -0.06); Si (-5.90, 2.20, 0.01); Si (-6.60, -0.03, -0.02); Si (-5.97, -2.20, -0.05); Si (-4.91, -4.21, 0.03); Si (-3.23, -5.70, -0.05); Si (-1.14, -6.22, 0.11); Si (1.03, -6.23, 0.06); Si (3.22, -5.64, 0.07); Si (4.87, -4.09, -0.10); Si (5.97, -2.08, 0.04); Si (-4.27, 0.05, 0.08); Si (-2.21, 0.01, -0.07); Si (-0.04, 0.05, -0.02); Si (2.17, -0.06, 0.00); Si (4.29, 0.07, -0.05); Si (-0.01, -4.35, 0.02); Si (-0.04, -2.17, -0.05); Si (0.02, 2.18, -0.02); Si (0.01, 4.49, 0.05)

Relaxed: Si27
Energy released: 623 kcal/mol, ±2%

Relaxed positions (Å):
Si 5.24 0.24 -0.03
Si 3.62 1.89 -0.13
Si 3.18 3.28 -2.01
Si 2.28 4.87 -0.51
Si 0.92 6.60 0.05
Si -1.24 5.50 0.77
Si 0.59 4.08 0.96
Si -2.11 1.71 0.54
Si -3.11 -0.43 0.27
Si -4.79 -1.36 1.49
Si -3.67 -3.02 0.44
Si -2.42 -4.84 1.48
Si -2.97 -3.81 -1.69
Si -1.02 -4.11 -0.36
Si -0.00 -5.77 1.26
Si 1.28 -4.19 0.05
Si 1.67 -2.05 -0.88
Si 3.15 -0.64 0.25
Si -1.93 -1.75 -1.24
Si 0.05 -0.90 -2.30
Si -0.23 0.97 -0.81
Si -0.39 0.44 1.57
Si 1.73 1.04 0.90
Si -0.59 -3.51 2.08
Si -0.15 -1.73 0.57
Si 0.92 2.96 -1.29
Si -0.23 4.97 -1.30